Vibrations, computed (gas phase, harmonic)

c1ccc(-c2ccc(-c3ccccc3)cc2)cc1, C18H14

Frequencies (harmonic, cm-1): 38, 48, 68, 83, 110, 148, 214, 226, 335, 340, 405, 410, 413, 423, 456, 492, 537, 575, 619, 623, 628, 649, 709, 710, 710, 741, 764, 788, 788, 854, 859, 859, 860, 932, 935, 975, 988, 989, 990, 1005, 1005, 1012, 1016, 1025, 1027, 1046, 1058, 1068, 1101, 1101, 1131, 1173, 1173, 1198, 1201, 1209, 1282, 1302, 1317, 1318, 1319, 1341, 1354, 1360, 1429, 1476, 1487, 1519, 1533, 1564, 1598, 1626, 1632, 1651, 1653, 1661, 3176, 3176, 3178, 3179, 3180, 3182, 3190, 3191, 3193, 3195, 3197, 3198, 3208, 3209
Zero-point energy: 687.3 kJ/mol
Entropy at 298.15 K (vibrations below 60 cm^-1 counted as 60): 484.1 J/(mol K)
Rotational constants (GHz): 1.923, 0.160, 0.150

CC(=O)c1nsc([N+](=O)[O-])n1, C4H3N3O3S

Frequencies (harmonic, cm-1): 38, 59, 126, 126, 132, 226, 240, 312, 401, 463, 502, 516, 543, 624, 725, 727, 750, 835, 852, 931, 987, 1048, 1158, 1181, 1347, 1370, 1400, 1434, 1471, 1478, 1540, 1618, 1779, 3057, 3130, 3175
Zero-point energy: 217.1 kJ/mol
Entropy at 298.15 K (vibrations below 60 cm^-1 counted as 60): 420.3 J/(mol K)
Rotational constants (GHz): 2.192, 0.628, 0.490

NC(N)CC1CC1, C5H12N2

Frequencies (harmonic, cm-1): 67, 106, 174, 266, 295, 325, 361, 439, 489, 508, 782, 818, 835, 857, 875, 883, 930, 980, 998, 1047, 1063, 1076, 1090, 1147, 1163, 1206, 1222, 1232, 1259, 1294, 1342, 1388, 1422, 1462, 1473, 1480, 1519, 1651, 1662, 2993, 3032, 3086, 3141, 3147, 3157, 3227, 3241, 3485, 3492, 3572, 3578
Zero-point energy: 456.6 kJ/mol
Entropy at 298.15 K (vibrations below 60 cm^-1 counted as 60): 365.0 J/(mol K)
Rotational constants (GHz): 5.695, 1.427, 1.312

Fc1onc(C(F)(F)F)c1Br, C4BrF4NO

Frequencies (harmonic, cm-1): 35, 96, 102, 188, 200, 284, 295, 341, 438, 450, 524, 562, 607, 665, 719, 740, 780, 956, 998, 1119, 1204, 1235, 1248, 1354, 1502, 1549, 1701
Zero-point energy: 119.0 kJ/mol
Entropy at 298.15 K (vibrations below 60 cm^-1 counted as 60): 411.0 J/(mol K)
Rotational constants (GHz): 1.031, 0.697, 0.448

COC(=O)[C@@H](Cc1c[nH]cn1)[C@@H](C)N1CNC[C@@H]2CCN[C@H]21, C15H25N5O2

Frequencies (harmonic, cm-1): 13, 31, 39, 56, 64, 85, 109, 114, 135, 162, 164, 178, 186, 197, 224, 240, 254, 262, 290, 323, 344, 361, 369, 393, 445, 465, 490, 533, 539, 566, 593, 636, 644, 675, 690, 700, 729, 774, 791, 803, 810, 831, 860, 868, 883, 916, 927, 939, 949, 961, 968, 981, 986, 999, 1026, 1040, 1051, 1059, 1102, 1105, 1111, 1125, 1139, 1142, 1149, 1160, 1180, 1185, 1188, 1198, 1208, 1216, 1236, 1242, 1259, 1260, 1272, 1273, 1284, 1288, 1321, 1329, 1348, 1352, 1355, 1357, 1370, 1384, 1396, 1402, 1403, 1415, 1420, 1428, 1472, 1476, 1477, 1480, 1490, 1496, 1497, 1501, 1504, 1508, 1509, 1516, 1519, 1524, 1597, 1780, 2857, 2964, 3010, 3026, 3035, 3044, 3045, 3055, 3061, 3064, 3090, 3092, 3097, 3099, 3114, 3117, 3124, 3130, 3145, 3179, 3261, 3289, 3464, 3508, 3677
Zero-point energy: 1077.9 kJ/mol
Entropy at 298.15 K (vibrations below 60 cm^-1 counted as 60): 624.6 J/(mol K)
Rotational constants (GHz): 0.415, 0.224, 0.174

COC(=O)[C@@H](Cc1c[nH]cn1)[C@H](C)N1CNC[C@H]2CCN[C@@H]21, C15H25N5O2

Frequencies (harmonic, cm-1): 25, 29, 33, 40, 48, 77, 101, 111, 120, 152, 164, 175, 193, 204, 213, 250, 269, 273, 289, 338, 359, 368, 376, 389, 433, 465, 491, 509, 525, 548, 596, 625, 656, 664, 687, 694, 738, 771, 789, 799, 811, 832, 847, 860, 890, 917, 937, 947, 950, 959, 969, 979, 987, 995, 1021, 1029, 1044, 1078, 1083, 1093, 1101, 1128, 1131, 1139, 1148, 1160, 1176, 1184, 1185, 1190, 1214, 1219, 1235, 1238, 1257, 1265, 1268, 1280, 1283, 1309, 1320, 1328, 1338, 1350, 1355, 1357, 1370, 1372, 1388, 1406, 1408, 1414, 1426, 1432, 1461, 1470, 1477, 1483, 1490, 1495, 1498, 1500, 1503, 1507, 1508, 1513, 1520, 1527, 1614, 1780, 2862, 2967, 3006, 3025, 3041, 3048, 3049, 3059, 3067, 3070, 3074, 3091, 3101, 3112, 3115, 3122, 3127, 3136, 3139, 3176, 3260, 3284, 3475, 3509, 3683
Zero-point energy: 1077.4 kJ/mol
Entropy at 298.15 K (vibrations below 60 cm^-1 counted as 60): 628.4 J/(mol K)
Rotational constants (GHz): 0.437, 0.183, 0.154